# Electron affinities of radicals (computed, isolated molecules, 298.15 K, from a machine-learned potential, ±1.9 kJ/mol)

radical           anion              electron affinity (kJ/mol)
N#C[CH]n1cccc1    N#C[CH-]n1cccc1    163.2
[NH]C(=O)n1cccc1  [NH-]C(=O)n1cccc1  324.4
[O]C(=O)n1cccc1   O=C([O-])n1cccc1   401.6